Conformers (calculated, gas phase, atoms numbered as in the SMILES, hydrogens last, machine-learned potential, ±0.004 eV)

FCc1nc(F)nn1/C=C\c1nc(C(F)F)cc2c1CCCN2:

conformer: shape | ΔE (eV)
- 1: F1-C2-C3-N4 -74°; N7-N8-C9-C10 135°; C9-C10-C11-N12 129°; N12-C13-C14-F15 -105° | 0.000
- 2: F1-C2-C3-N4 51°; N7-N8-C9-C10 132°; C9-C10-C11-N12 128°; N12-C13-C14-F15 -115° | 0.010
- 3: F1-C2-C3-N4 138°; N7-N8-C9-C10 140°; C9-C10-C11-N12 -44°; N12-C13-C14-F15 -143° | 0.018
- 4: F1-C2-C3-N4 138°; N7-N8-C9-C10 140°; C9-C10-C11-N12 -42°; N12-C13-C14-F15 -154° | 0.030
- 5: F1-C2-C3-N4 122°; N7-N8-C9-C10 4°; C9-C10-C11-N12 108°; N12-C13-C14-F15 -132° | 0.088

FCc1nc(O[C@@]23C[C@@H]4CCCC[C@@H]4O[C@@H]2CCS3)ccc1Br:

- 1: F1-C2-C3-N4 109°; N4-C5-O6-C7 -2°; C5-O6-C7-C8 72° | 0.000
- 2: F1-C2-C3-N4 -13°; N4-C5-O6-C7 -8°; C5-O6-C7-C8 73° | 0.025
- 3: F1-C2-C3-N4 -6°; N4-C5-O6-C7 -11°; C5-O6-C7-C8 72° | 0.122
- 4: F1-C2-C3-N4 -11°; N4-C5-O6-C7 -9°; C5-O6-C7-C8 71° | 0.122
- 5: F1-C2-C3-N4 103°; N4-C5-O6-C7 11°; C5-O6-C7-C8 177° | 0.125

FCc1nc(O[C@@]23C[C@@H]4CCCC[C@H]4O[C@H]2CCS3)ccc1Br:

- 1: F1-C2-C3-N4 108°; N4-C5-O6-C7 -3°; C5-O6-C7-C8 70°; O6 on C7 axial; S19 on C7 equatorial; C10 on C9 equatorial; C13 on C14 equatorial; C17 on C16 equatorial; C8 on C9 equatorial; O15 on C14 equatorial | 0.000
- 2: F1-C2-C3-N4 -9°; N4-C5-O6-C7 -10°; C5-O6-C7-C8 72°; O6 on C7 axial; S19 on C7 equatorial; C10 on C9 equatorial; C13 on C14 equatorial; C17 on C16 equatorial; C8 on C9 equatorial; O15 on C14 equatorial | 0.011
- 3: F1-C2-C3-N4 -111°; N4-C5-O6-C7 -164°; C5-O6-C7-C8 60°; O6 on C7 axial; S19 on C7 equatorial; C10 on C9 equatorial; C13 on C14 equatorial; C17 on C16 equatorial; C8 on C9 equatorial; O15 on C14 equatorial | 0.148
- 4: F1-C2-C3-N4 5°; N4-C5-O6-C7 -167°; C5-O6-C7-C8 62°; O6 on C7 axial; S19 on C7 equatorial; C10 on C9 equatorial; C13 on C14 equatorial; C17 on C16 equatorial; C8 on C9 equatorial; O15 on C14 equatorial | 0.202
- 5: F1-C2-C3-N4 -1°; N4-C5-O6-C7 62°; C5-O6-C7-C8 130°; O6 on C7 axial; S19 on C7 equatorial; C10 on C9 equatorial; C13 on C14 equatorial; C17 on C16 equatorial; C8 on C9 equatorial; O15 on C14 equatorial | 0.213

FCc1nc(O[C@@]23C[C@H]4CCCC[C@@H]4O[C@@H]2CCS3)ccc1Br:

- 1: F1-C2-C3-N4 108°; N4-C5-O6-C7 -6°; C5-O6-C7-C8 71°; O6 on C7 equatorial; S19 on C7 axial; C10 on C9 equatorial; C13 on C14 equatorial; C17 on C16 equatorial; C8 on C9 equatorial; O15 on C14 equatorial | 0.000
- 2: F1-C2-C3-N4 -6°; N4-C5-O6-C7 -10°; C5-O6-C7-C8 71°; O6 on C7 equatorial; S19 on C7 axial; C10 on C9 equatorial; C13 on C14 equatorial; C17 on C16 equatorial; C8 on C9 equatorial; O15 on C14 equatorial | 0.005
- 3: F1-C2-C3-N4 108°; N4-C5-O6-C7 -169°; C5-O6-C7-C8 62°; O6 on C7 equatorial; S19 on C7 axial; C10 on C9 equatorial; C13 on C14 equatorial; C17 on C16 equatorial; C8 on C9 equatorial; O15 on C14 equatorial | 0.151
- 4: F1-C2-C3-N4 109°; N4-C5-O6-C7 -172°; C5-O6-C7-C8 64°; O6 on C7 equatorial; S19 on C7 axial; C10 on C9 equatorial; C13 on C14 equatorial; C17 on C16 equatorial; C8 on C9 equatorial; O15 on C14 equatorial | 0.152
- 5: F1-C2-C3-N4 107°; N4-C5-O6-C7 -161°; C5-O6-C7-C8 57°; O6 on C7 equatorial; S19 on C7 axial; C10 on C9 equatorial; C13 on C14 equatorial; C17 on C16 equatorial; C8 on C9 equatorial; O15 on C14 equatorial | 0.153

Fc1[nH]ccc1/C=N/O/C=N/c1ccccc1:

- 1: C5-C6-C7-N8 2°; C7-N8-O9-C10 -178°; N8-O9-C10-N11 -176°; C10-N11-C12-C13 48° | 0.000
- 2: C5-C6-C7-N8 -178°; C7-N8-O9-C10 -178°; N8-O9-C10-N11 177°; C10-N11-C12-C13 135° | 0.063
- 3: C5-C6-C7-N8 -2°; C7-N8-O9-C10 168°; N8-O9-C10-N11 -4°; C10-N11-C12-C13 49° | 0.088
- 4: C5-C6-C7-N8 180°; C7-N8-O9-C10 180°; N8-O9-C10-N11 -180°; C10-N11-C12-C13 91° | 0.099

Fc1[nH]ccc1/C=N\O/C=N/c1ccccc1:

- 1: C5-C6-C7-N8 1°; C7-N8-O9-C10 -180°; N8-O9-C10-N11 -177°; C10-N11-C12-C13 49° | 0.000
- 2: C5-C6-C7-N8 0°; C7-N8-O9-C10 180°; N8-O9-C10-N11 -180°; C10-N11-C12-C13 91° | 0.037
- 3: C5-C6-C7-N8 -156°; C7-N8-O9-C10 -179°; N8-O9-C10-N11 178°; C10-N11-C12-C13 -48° | 0.131
- 4: C5-C6-C7-N8 0°; C7-N8-O9-C10 -178°; N8-O9-C10-N11 4°; C10-N11-C12-C13 50° | 0.145